**Bonds broken and formed, computed (gas phase, 298.15 K, bond dissociation enthalpies in kJ/mol, ±2 kJ/mol)**

NC(=O)NCc1ccccc1 + O → O=C(O)NCc1ccccc1 + N
Broken: C-N in NC(=O)NCc1ccccc1 405.6, O-H in O 496.4
Formed: C-O in O=C(O)NCc1ccccc1 457.1, N-H in N 448.6
ΔH = 902.0 - 905.7 = -3.7 kJ/mol

C#CCOC(=O)C(O)C(N)=O + Cl → C#CCl + COC(=O)C(O)C(N)=O
Broken: C-C in C#CCOC(=O)C(O)C(N)=O 511.3, Cl-H in Cl 431.1
Formed: C-Cl in C#CCl 458.6, C-H in COC(=O)C(O)C(N)=O 422.1
ΔH = 942.4 - 880.7 = 61.7 kJ/mol

Cc1cccc(C=O)c1 + O → CO + O=Cc1ccccc1
Broken: C-C in Cc1cccc(C=O)c1 433.1, O-H in O 496.4
Formed: C-O in CO 384.1, C-H in O=Cc1ccccc1 472.3
ΔH = 929.5 - 856.4 = 73.1 kJ/mol